**Heats of reaction (computed, gas phase, 298.15 K, ±0.6 kcal/mol)**

| reaction | type | heat of reaction (kcal/mol) | Gibbs energy of reaction (kcal/mol) |
| --- | --- | --- | --- |
| Clc1csnn1 + ClCl = Clc1nnsc1Cl + Cl | chlorination of the aromatic ring | -22.6 | -22.2 |
| Clc1csnn1 + O[N+](=O)[O-] = O=[N+]([O-])c1snnc1Cl + O | nitration of the aromatic ring with nitric acid | -16.4 | -15.2 |
| NCCC=CCS + ClCl = NCCC=CC(S)Cl + Cl | chlorination of a saturated carbon | -27.4 | -27.7 |
| NCCC=CCS + O = NCCC(O)CCS | addition of water to the C=C bond | -11.2 | 0.1 |
| NCCC=CCS + [H][H] = NCCCCCS | hydrogenation of the C=C bond | -26.7 | -19.1 |
| NCCC=CCS + Br = NCCCC(Br)CS | addition of hydrogen bromide to the C=C bond | -17.1 | -6.1 |
| CCC1CC1C(F)(F)F + ClCl = CC(Cl)C1CC1C(F)(F)F + Cl | chlorination of a saturated carbon | -30.6 | -29.7 |
| CCC1CC1C(F)(F)F + C = CC + CC1CC1C(F)(F)F | exchange of groups with methane | 3.0 | 2.2 |
| CCC1CC1C(F)(F)F + [H][H] = CCCC(C)C(F)(F)F | opening of the three-membered ring with hydrogen | -35.5 | -27.7 |
| CCC1CC1C(F)(F)F + [H][H] = CCCCCC(F)(F)F | opening of the three-membered ring with hydrogen | -34.8 | -27.4 |